Computed positions (Å) and forces (eV/Å, ±0.009), a distorted molecule. Atoms in the order of the SMILES, hydrogens last

C=C/C=C(\C(=O)[SiH3])C(F)(F)F

Energy above the relaxed shape: 7.968 eV

18
positions, forces
C -2.500 2.293 0.658 -4.243 -3.374 -4.228
C -1.891 1.068 0.009 -1.567 14.643 10.643
C -0.692 1.145 0.390 16.170 -1.978 3.792
C 0.500 0.083 0.144 -11.885 0.326 -4.271
C 0.091 -1.138 -0.867 4.159 0.631 2.644
O -0.761 -0.914 -1.638 -2.848 0.232 -2.095
Si 1.121 -2.863 -1.021 1.750 2.242 4.236
C 1.776 0.227 0.394 5.491 -0.797 9.971
F 2.185 -0.869 1.310 -1.025 -1.983 -0.876
F 2.746 0.195 -0.355 2.890 0.692 -5.135
F 2.065 1.117 1.385 -0.694 2.992 -0.773
H -2.086 3.148 1.203 0.316 -0.983 -0.264
H -3.626 2.341 0.269 2.276 0.609 1.382
H -2.149 0.470 -0.561 -5.652 -9.687 -9.264
H -0.069 1.973 1.100 -2.663 -1.944 -1.962
H 0.758 -3.540 0.343 0.623 0.423 -1.155
H 0.315 -3.473 -1.934 -0.812 -1.304 -2.269
H 2.737 -2.516 -1.057 -2.287 -0.742 -0.375